# Enthalpies of isomers (computed, gas phase, 298.15 K)

## C15H24N2O3S2Si (±1.4 kJ/mol)

isomer	ΔH relative to the lowest isomer listed (kJ/mol)
C[Si](C)(C)[C@]1(Oc2[nH]ccc2C#N)CCC[C@@H](S(C)(=O)=O)SC1	3.0
C[Si](C)(C)[C@]1(Oc2[nH]ccc2C#N)CCC[C@H](S(C)(=O)=O)SC1	0.0

## C10H19NS (±0.9 kJ/mol)

isomer	ΔH relative to the lowest isomer listed (kJ/mol)
C1CC[C@H]2CNCSCC[C@@H]2C1	5.8
C1CC[C@H]2CNCSCC[C@H]2C1	0.0

## C13H12N4O2 (±3 kJ/mol)

isomer	ΔH relative to the lowest isomer listed (kJ/mol)
O=[N+]([O-])c1nnc2c(c1Cc1ccccc1)CCN2	465.3
CNc1cccc(CCC(=O)c2nonc2C#N)c1	395.4
C=C[C@H](N)c1cc(Nc2ccc3ncoc3c2)no1	325.8
CN(c1cnnc(C(=O)O)c1)c1nccc2c1CC2	272.7
CCOc1cnc2ccc3c(OC)cnnc3c2n1	241.1
OCCc1cc(CO)c2nc3nncnc3cc2c1	236.9
CCc1cnnnc1C(=O)c1cccc(C(N)=O)c1	236.1
O=C(Nc1ccncc1)Nc1cccc(/C=N/O)c1	201.8
O=C(Nc1ccncn1)c1nccc2c1CCOC2	86.4
CNc1cc2ncc3nc[nH]c3c2cc1C(=O)OC	38.0
CC(=O)c1cc(NC(=O)c2ccncn2)ccc1N	35.3
CC(=O)Nc1ccnc(C(=O)Nc2ccccc2)n1	0.0

## C8H11NO3 (±2 kJ/mol)

isomer	ΔH relative to the lowest isomer listed (kJ/mol)
C=C[C@H](C=O)O/C=C\NC(C)=O	151.4
CC(=O)Oc1cc(C(C)C)no1	111.6
N=C(Cc1ccco1)OCCO	107.9
C=CC/C=N/C(=O)CC(=O)OC	94.5
NC(=O)/C(O)=C/C(=O)CC1CC1	45.3
CC(=O)C[C@H](C)OC(=O)CC#N	0.0